# Conformers, calculated (isolated molecules, atoms numbered as in the SMILES, hydrogens last, ±0.1 kcal/mol)

## CO[C@@H]1CNC[C@@H]2CNC[C@@]21[C@H](O)c1ccns1

conformer: shape | relative energy (kcal/mol)
1: C1-O2-C3-C4 -74°; C10-C11-C12-O13 -51°; C11-C12-O13-H35 -42°; C11-C12-C14-C15 115°; O2 on C3 equatorial; C8 on C7 equatorial; C10 on C11 axial; C12 on C11 equatorial; hydrogen bond O13-H···O2 1.94 Å | 0.00
2: C1-O2-C3-C4 -73°; C10-C11-C12-O13 -51°; C11-C12-O13-H35 -42°; C11-C12-C14-C15 119°; O2 on C3 equatorial; C8 on C7 equatorial; C10 on C11 axial; C12 on C11 equatorial; hydrogen bond O13-H···O2 1.93 Å | 0.29
3: C1-O2-C3-C4 -76°; C10-C11-C12-O13 -49°; C11-C12-O13-H35 -45°; C11-C12-C14-C15 120°; hydrogen bond O13-H···O2 1.90 Å | 1.11

## CO[C@@H]1CNC[C@@H]2CNC[C@]21[C@H](O)c1ccns1

1: C1-O2-C3-C4 -77°; C10-C11-C12-O13 61°; C11-C12-O13-H35 44°; C11-C12-C14-C15 -91°; O2 on C3 equatorial; C8 on C7 equatorial; C10 on C11 equatorial; C12 on C11 axial; hydrogen bond O13-H···O2 1.80 Å | 0.00
2: C1-O2-C3-C4 -72°; C10-C11-C12-O13 57°; C11-C12-O13-H35 48°; C11-C12-C14-C15 85°; O2 on C3 equatorial; C8 on C7 equatorial; C10 on C11 equatorial; C12 on C11 axial; hydrogen bond O13-H···O2 1.83 Å | 0.31
3: C1-O2-C3-C4 -84°; C10-C11-C12-O13 173°; C11-C12-O13-H35 -67°; C11-C12-C14-C15 -117°; hydrogen bond N5-H···O13 2.24 Å; hydrogen bond O13-H···O2 1.95 Å | 2.65
4: C1-O2-C3-C4 -77°; C10-C11-C12-O13 52°; C11-C12-O13-H35 57°; C11-C12-C14-C15 85°; hydrogen bond O13-H···O2 1.87 Å | 3.60

## CO[C@@H]1CNC[C@H]2CNC[C@@]21[C@@H](O)c1ccns1

1: C1-O2-C3-C4 -73°; C10-C11-C12-O13 154°; C11-C12-O13-H35 32°; C11-C12-C14-C15 -132°; hydrogen bond O13-H···N5 1.85 Å | 0.00
2: C1-O2-C3-C4 -72°; C10-C11-C12-O13 -169°; C11-C12-O13-H35 -28°; C11-C12-C14-C15 99°; hydrogen bond O13-H···N5 1.76 Å | 0.18
3: C1-O2-C3-C4 -71°; C10-C11-C12-O13 -166°; C11-C12-O13-H35 -33°; C11-C12-C14-C15 -79°; hydrogen bond O13-H···N5 1.77 Å | 0.93
4: C1-O2-C3-C4 -88°; C10-C11-C12-O13 -67°; C11-C12-O13-H35 168°; C11-C12-C14-C15 -68°; O2 on C3 axial; C8 on C7 equatorial; C10 on C11 equatorial; C12 on C11 axial | 1.64
5: C1-O2-C3-C4 -68°; C10-C11-C12-O13 59°; C11-C12-O13-H35 -33°; C11-C12-C14-C15 -108°; hydrogen bond O13-H···N9 1.80 Å | 2.89

## CC(C)(C)[C@@H](Cl)Cc1ccccc1

1: C1-C2-C5-Cl6 -65°; C2-C5-C7-C8 169°; C5-C7-C8-C9 106° | 0.00
2: C1-C2-C5-Cl6 174°; C2-C5-C7-C8 75°; C5-C7-C8-C9 58° | 1.59
3: C1-C2-C5-Cl6 64°; C2-C5-C7-C8 -55°; C5-C7-C8-C9 -70° | 1.85

## N#CCC(=O)C[C@@H](O)Br

1: C2-C3-C4-O5 136°; C3-C4-C6-C7 -131°; C4-C6-C7-O8 -61°; C6-C7-O8-H15 42°; hydrogen bond O8-H···O5 1.96 Å | 0.00
2: C2-C3-C4-O5 7°; C3-C4-C6-C7 -129°; C4-C6-C7-O8 -60°; C6-C7-O8-H15 41°; hydrogen bond O8-H···O5 1.96 Å | 1.01
3: C2-C3-C4-O5 -142°; C3-C4-C6-C7 -156°; C4-C6-C7-O8 -57°; C6-C7-O8-H15 49°; hydrogen bond O8-H···O5 1.97 Å | 1.42
4: C2-C3-C4-O5 129°; C3-C4-C6-C7 -104°; C4-C6-C7-O8 61°; C6-C7-O8-H15 -177° | 2.42
5: C2-C3-C4-O5 -128°; C3-C4-C6-C7 60°; C4-C6-C7-O8 -69°; C6-C7-O8-H15 -175° | 3.01

## C#C[C@H]1C=C[C@@H](C2CCC2)C=C1

1: C5-C6-C7-C8 -171° | 0.00
2: C5-C6-C7-C8 58° | 0.57
3: C5-C6-C7-C8 174° | 0.97
4: C5-C6-C7-C8 -68° | 1.32